**Conformers (calculated, isolated molecules, atoms numbered as in the SMILES, hydrogens last, machine-learned potential, ±0.4 kJ/mol)**

**NS(=O)(=O)[C@H]1C[C@@H]2N[C@]12S[C@H](Cl)c1cccc2oncc12**

{"conformer": "1", "shape": "H22-N1-S2-O3 20°; N1-S2-C5-C6 -55°; N8-C9-S10-C11 -92°; C9-S10-C11-Cl12 162°; S10-C11-C13-C14 -115°", "relative_energy_kj_per_mol": 0.0}
{"conformer": "2", "shape": "H22-N1-S2-O3 -144°; N1-S2-C5-C6 -174°; N8-C9-S10-C11 -48°; C9-S10-C11-Cl12 -57°; S10-C11-C13-C14 -109°", "relative_energy_kj_per_mol": 1.4}
{"conformer": "3", "shape": "H22-N1-S2-O3 -6°; N1-S2-C5-C6 67°; N8-C9-S10-C11 -56°; C9-S10-C11-Cl12 -51°; S10-C11-C13-C14 -119°", "relative_energy_kj_per_mol": 3.9}
{"conformer": "4", "shape": "H22-N1-S2-O3 -25°; N1-S2-C5-C6 -173°; N8-C9-S10-C11 111°; C9-S10-C11-Cl12 -80°; S10-C11-C13-C14 -112°", "relative_energy_kj_per_mol": 4.6}
{"conformer": "5", "shape": "H22-N1-S2-O3 -132°; N1-S2-C5-C6 65°; N8-C9-S10-C11 123°; C9-S10-C11-Cl12 -73°; S10-C11-C13-C14 79°", "relative_energy_kj_per_mol": 7.5}

**NS(=O)(=O)[C@H]1C[C@H]2OCC[C@H]21**

{"conformer": "1", "shape": "H12-N1-S2-O3 -131°; N1-S2-C5-C6 73°", "relative_energy_kj_per_mol": 0.0}
{"conformer": "2", "shape": "H12-N1-S2-O3 131°; N1-S2-C5-C6 -169°", "relative_energy_kj_per_mol": 3.0}
{"conformer": "3", "shape": "H12-N1-S2-O3 -8°; N1-S2-C5-C6 -45°", "relative_energy_kj_per_mol": 7.3}
{"conformer": "4", "shape": "H12-N1-S2-O3 126°; N1-S2-C5-C6 78°", "relative_energy_kj_per_mol": 10.6}
{"conformer": "5", "shape": "H12-N1-S2-O3 128°; N1-S2-C5-C6 -163°", "relative_energy_kj_per_mol": 12.9}

**NS(=O)(=O)[C@H]1C[C@H]2OCC[C@@H]21**

{"conformer": "1", "shape": "H12-N1-S2-O3 130°; N1-S2-C5-C6 68°", "relative_energy_kj_per_mol": 0.0}
{"conformer": "2", "shape": "H12-N1-S2-O3 1°; N1-S2-C5-C6 -172°", "relative_energy_kj_per_mol": 0.1}

**NS(=O)(=O)[C@H]1C[C@@H]2OCC[C@H]12**

{"conformer": "1", "shape": "H12-N1-S2-O3 -5°; N1-S2-C5-C6 70°", "relative_energy_kj_per_mol": 0.0}
{"conformer": "2", "shape": "H12-N1-S2-O3 0°; N1-S2-C5-C6 -171°", "relative_energy_kj_per_mol": 0.6}
{"conformer": "3", "shape": "H12-N1-S2-O3 -177°; N1-S2-C5-C6 70°", "relative_energy_kj_per_mol": 5.2}
{"conformer": "4", "shape": "H12-N1-S2-O3 128°; N1-S2-C5-C6 71°", "relative_energy_kj_per_mol": 9.4}
{"conformer": "5", "shape": "H12-N1-S2-O3 -1°; N1-S2-C5-C6 -168°", "relative_energy_kj_per_mol": 10.0}